A distorted molecule, calculated positions (Å) and forces (eV/Å, ±0.009). Atoms in the order of the SMILES, hydrogens last

N#CCCC#CCCl

Energy above the relaxed shape: 0.50 eV

| atom | x (Å) | y (Å) | z (Å) | Fx (eV/Å) | Fy (eV/Å) | Fz (eV/Å) |
| --- | --- | --- | --- | --- | --- | --- |
| N1 | 2.52 | -3.17 | 1.39 | 2.90 | -5.65 | 3.07 |
| C2 | 2.07 | -2.29 | 0.90 | -2.57 | 5.17 | -2.60 |
| C3 | 1.43 | -1.15 | 0.31 | -0.83 | 1.02 | -2.16 |
| C4 | -0.02 | -0.94 | 0.82 | -0.23 | -2.17 | -2.44 |
| C5 | -0.68 | 0.16 | 0.15 | -1.09 | 3.53 | -1.83 |
| C6 | -1.11 | 1.17 | -0.44 | 1.47 | -3.87 | 2.55 |
| C7 | -1.76 | 2.28 | -1.03 | -0.08 | 0.62 | -1.68 |
| Cl8 | -0.60 | 3.04 | -2.25 | -0.52 | -0.11 | 0.44 |
| H9 | 2.00 | -0.23 | 0.44 | 0.16 | -0.14 | 0.39 |
| H10 | 1.42 | -1.26 | -0.82 | -0.11 | -0.12 | 1.24 |
| H11 | 0.00 | -0.81 | 1.84 | -0.05 | 0.42 | 2.33 |
| H12 | -0.61 | -1.88 | 0.62 | 0.72 | 0.91 | 0.28 |
| H13 | -2.04 | 3.06 | -0.34 | 0.03 | 0.23 | 0.28 |
| H14 | -2.63 | 1.97 | -1.61 | 0.21 | 0.16 | 0.14 |